## Calculated geometry (isolated molecules, Å, at the energy minimum)

36
C15H18NOP
H -2.16 -1.59 -0.36
H -1.35 -0.42 1.96
H 0.50 3.12 2.22
C 2.67 -1.92 -2.19
H 1.05 0.17 -0.08
C 1.63 -1.14 -1.67
C 1.83 -0.47 -0.46
H 2.53 -2.42 -3.14
C 3.03 -0.59 0.23
H -1.69 -0.85 -2.62
H 3.18 -0.07 1.16
H 4.66 -2.66 -1.91
H 0.39 2.10 0.77
H 0.74 1.38 2.36
C -3.37 -0.01 1.44
O -1.41 0.30 0.03
H -5.26 -0.18 0.53
H -3.74 -0.24 2.43
N 6.28 -1.63 1.00
H -3.86 0.27 -0.59
C -2.29 3.06 0.87
C -4.21 0.03 0.40
P -1.62 1.96 2.18
C 5.28 -1.53 0.42
C 0.18 2.15 1.84
C -1.23 -1.03 -0.48
C 3.87 -2.05 -1.51
C 0.37 -1.03 -2.43
H -0.45 -1.53 0.10
C -0.87 -0.95 -1.92
H 0.48 -1.03 -3.51
H -1.87 2.83 -0.10
C -1.91 0.31 1.35
H -2.05 4.09 1.14
H -3.37 2.96 0.84
C 4.05 -1.39 -0.29

Structure: C=C[C@@H](OC/C=C\c1ccc(C#N)cc1)P(C)C

20
C9H6N2O3
C 1.05 0.60 -0.33
N 1.80 -2.54 -2.20
H -0.54 -2.86 -1.00
C 1.11 -1.56 -1.35
O -2.08 0.93 1.61
N -1.60 2.99 2.30
C 1.71 -0.32 -1.13
C -0.57 2.53 1.50
H 0.30 3.13 1.29
O 1.25 -3.62 -2.38
C -0.76 -0.96 -0.00
H -3.39 1.96 2.83
H 1.51 1.56 -0.16
O 2.88 -2.22 -2.67
C -0.12 -1.89 -0.80
C -0.86 1.27 1.07
C -2.44 2.02 2.32
C -0.19 0.29 0.24
H 2.66 -0.11 -1.58
H -1.72 -1.20 0.44

Structure: O=[N+]([O-])c1ccc(-c2cnco2)cc1

30
C11H16N2O
C -1.39 2.44 0.51
H -1.02 -0.79 0.57
N 0.57 4.18 0.72
H -0.63 -0.81 -1.97
C -1.46 1.58 1.79
H -1.09 2.21 -1.62
N 1.57 -3.79 -1.33
H 1.01 -2.00 1.18
H -2.08 0.96 -0.88
H 1.99 -0.57 0.88
C -0.25 0.66 1.94
H -1.57 2.23 2.66
H 0.91 1.32 -0.43
H 1.26 -4.74 -1.46
H -0.37 0.04 2.83
C 0.63 -2.82 -1.19
C -1.19 1.57 -0.75
H 2.21 -1.38 -1.29
C -0.11 -0.18 0.69
H 0.65 1.26 2.08
C 1.17 -1.43 -0.95
C -0.31 3.42 0.63
H -2.37 0.98 1.72
C 1.09 -1.10 0.57
H 0.80 0.07 -2.52
H 2.54 -3.58 -1.38
H -2.32 3.01 0.41
C 0.02 0.68 -0.56
O -0.56 -3.07 -1.19
C 0.31 -0.35 -1.65

Structure: N#C[C@@H]1CC[C@@H]2C[C@@H](C(N)=O)C[C@H]2C1

30
C11H16N2O
H -0.96 1.11 0.68
C 0.95 0.40 -1.57
H -0.08 -2.22 -1.10
C 0.91 -0.24 2.18
C 0.04 1.47 0.45
C 0.15 1.64 -1.07
C 1.06 -0.54 -0.37
H 0.79 0.52 2.95
H -0.50 3.07 -3.13
C -1.26 -3.18 1.12
C -1.21 1.71 -1.74
H 2.07 0.93 0.81
H -1.22 -0.65 2.09
H -0.32 -1.71 3.16
C -0.28 -1.19 2.20
H 0.18 2.41 0.98
H 0.71 2.55 -1.32
N -1.28 2.53 -2.82
H 1.81 -0.80 2.42
N -2.13 -3.94 1.16
C -0.13 -1.49 -0.29
H 0.77 -2.78 1.19
H -1.07 -0.94 -0.42
C -0.16 -2.21 1.06
H 1.98 -1.13 -0.41
H 1.94 0.71 -1.90
C 1.10 0.43 0.82
H -2.14 2.56 -3.35
H 0.46 -0.08 -2.43
O -2.16 1.05 -1.38

Structure: N#C[C@@H]1CC[C@@H]2C[C@H](C(N)=O)C[C@@H]2C1